Bonds broken and formed (calculated, gas phase, 298.15 K, bond dissociation enthalpies in kJ/mol, machine-learned potential, ±2 kJ/mol)

CC(C=O)CS(C)(=O)=O + hydrogen fluoride (F) -> CS(=O)(=O)CF + propanal (CCC=O): ΔH 79 kJ/mol
  broken: C-C in CC(C=O)CS(C)(=O)=O 343, F-H in hydrogen fluoride (F) 570
  formed: C-F in CS(=O)(=O)CF 457, C-H in propanal (CCC=O) 377